Reaction enthalpies from bond strengths (calculated, gas phase, 298.15 K, bond dissociation enthalpies in kJ/mol, from a machine-learned potential, ±1.9 kJ/mol)

CN(C=O)CCF + hydrogen chloride, Cl -> CN(C=O)CCl + fluoromethane, CF
Broken: C-C in CN(C=O)CCF 356, Cl-H in hydrogen chloride, Cl 431
Formed: C-Cl in CN(C=O)CCl 327, C-H in fluoromethane, CF 423
ΔH = 787 - 750 = 37 kJ/mol